# Conformers, computed (isolated molecules, atoms numbered as in the SMILES, hydrogens last, ±0.004 eV)

## Cl[C@@H](COc1ccccc1)c1ccncc1

| conformer | shape | ΔE (eV) |
| --- | --- | --- |
| 1 | Cl1-C2-C3-O4 -174°; C2-C3-O4-C5 -177°; C3-O4-C5-C6 -2°; Cl1-C2-C11-C12 133° | 0.000 |
| 2 | Cl1-C2-C3-O4 180°; C2-C3-O4-C5 73°; C3-O4-C5-C6 11°; Cl1-C2-C11-C12 141° | 0.003 |
| 3 | Cl1-C2-C3-O4 -179°; C2-C3-O4-C5 76°; C3-O4-C5-C6 6°; Cl1-C2-C11-C12 140° | 0.005 |
| 4 | Cl1-C2-C3-O4 -65°; C2-C3-O4-C5 176°; C3-O4-C5-C6 4°; Cl1-C2-C11-C12 -49° | 0.025 |

## Cl[C@@H](Cc1ccccc1)C1CC1

| conformer | shape | ΔE (eV) |
| --- | --- | --- |
| 1 | Cl1-C2-C3-C4 -172°; C2-C3-C4-C5 79°; Cl1-C2-C10-C11 149° | 0.000 |
| 2 | Cl1-C2-C3-C4 70°; C2-C3-C4-C5 91°; Cl1-C2-C10-C11 152° | 0.023 |
| 3 | Cl1-C2-C3-C4 -67°; C2-C3-C4-C5 98°; Cl1-C2-C10-C11 150° | 0.023 |
| 4 | Cl1-C2-C3-C4 -65°; C2-C3-C4-C5 98°; Cl1-C2-C10-C11 33° | 0.062 |

## Cl[C@@H](Cc1ccccc1)CC1CC1

| conformer | shape | ΔE (eV) |
| --- | --- | --- |
| 1 | Cl1-C2-C3-C4 -172°; C2-C3-C4-C5 71°; Cl1-C2-C10-C11 65°; C2-C10-C11-C12 81° | 0.000 |
| 2 | Cl1-C2-C3-C4 -65°; C2-C3-C4-C5 101°; Cl1-C2-C10-C11 63°; C2-C10-C11-C12 149° | 0.034 |
| 3 | Cl1-C2-C3-C4 -171°; C2-C3-C4-C5 58°; Cl1-C2-C10-C11 -63°; C2-C10-C11-C12 -168° | 0.046 |
| 4 | Cl1-C2-C3-C4 -67°; C2-C3-C4-C5 99°; Cl1-C2-C10-C11 170°; C2-C10-C11-C12 -77° | 0.047 |
| 5 | Cl1-C2-C3-C4 -172°; C2-C3-C4-C5 71°; Cl1-C2-C10-C11 64°; C2-C10-C11-C12 -164° | 0.048 |

## Cl[C@@H](Cc1ccccc1)c1ccccc1

| conformer | shape | ΔE (eV) |
| --- | --- | --- |
| 1 | Cl1-C2-C3-C4 -174°; C2-C3-C4-C5 -95°; Cl1-C2-C10-C11 -52° | 0.000 |
| 2 | Cl1-C2-C3-C4 -174°; C2-C3-C4-C5 88°; Cl1-C2-C10-C11 131° | 0.001 |
| 3 | Cl1-C2-C3-C4 -176°; C2-C3-C4-C5 81°; Cl1-C2-C10-C11 132° | 0.001 |
| 4 | Cl1-C2-C3-C4 69°; C2-C3-C4-C5 90°; Cl1-C2-C10-C11 -40° | 0.041 |
| 5 | Cl1-C2-C3-C4 -64°; C2-C3-C4-C5 -76°; Cl1-C2-C10-C11 131° | 0.051 |

## Cl[C@@H](Cc1cccs1)Oc1ccccc1

| conformer | shape | ΔE (eV) |
| --- | --- | --- |
| 1 | Cl1-C2-C3-C4 -169°; C2-C3-C4-C5 114°; Cl1-C2-O9-C10 82°; C2-O9-C10-C11 -12° | 0.000 |
| 2 | Cl1-C2-C3-C4 -173°; C2-C3-C4-C5 -86°; Cl1-C2-O9-C10 81°; C2-O9-C10-C11 168° | 0.017 |
| 3 | Cl1-C2-C3-C4 -171°; C2-C3-C4-C5 -78°; Cl1-C2-O9-C10 81°; C2-O9-C10-C11 167° | 0.019 |
| 4 | Cl1-C2-C3-C4 -66°; C2-C3-C4-C5 101°; Cl1-C2-O9-C10 77°; C2-O9-C10-C11 -7° | 0.034 |
| 5 | Cl1-C2-C3-C4 -168°; C2-C3-C4-C5 110°; Cl1-C2-O9-C10 83°; C2-O9-C10-C11 72° | 0.040 |

## Cl[C@@H](Cc1ccncc1)c1ccccc1

| conformer | shape | ΔE (eV) |
| --- | --- | --- |
| 1 | Cl1-C2-C3-C4 -174°; C2-C3-C4-C5 82°; Cl1-C2-C10-C11 133° | 0.000 |
| 2 | Cl1-C2-C3-C4 -173°; C2-C3-C4-C5 89°; Cl1-C2-C10-C11 130° | 0.001 |
| 3 | Cl1-C2-C3-C4 68°; C2-C3-C4-C5 89°; Cl1-C2-C10-C11 147° | 0.034 |
| 4 | Cl1-C2-C3-C4 -64°; C2-C3-C4-C5 -79°; Cl1-C2-C10-C11 -54° | 0.046 |